# Computed conformers (gas phase, atoms numbered as in the SMILES, hydrogens last, from a machine-learned potential, ±0.1 kcal/mol)

## C=CCCc1cccc(CO)c1

conformer: shape | energy above the lowest (kcal/mol)
1: C1-C2-C3-C4 118°; C2-C3-C4-C5 -66°; C3-C4-C5-C6 -82°; C8-C9-C10-O11 135°; C9-C10-O11-H25 -50° | 0.00
2: C1-C2-C3-C4 117°; C2-C3-C4-C5 179°; C3-C4-C5-C6 84°; C8-C9-C10-O11 133°; C9-C10-O11-H25 -55° | 0.07
3: C1-C2-C3-C4 -118°; C2-C3-C4-C5 -179°; C3-C4-C5-C6 85°; C8-C9-C10-O11 -126°; C9-C10-O11-H25 53° | 0.08
4: C1-C2-C3-C4 119°; C2-C3-C4-C5 179°; C3-C4-C5-C6 -82°; C8-C9-C10-O11 -133°; C9-C10-O11-H25 55° | 0.08
5: C1-C2-C3-C4 -118°; C2-C3-C4-C5 -180°; C3-C4-C5-C6 -94°; C8-C9-C10-O11 55°; C9-C10-O11-H25 53° | 0.16

## O=[N+]([O-])[C@H]1C[C@H](Cc2ncccn2)CCN1

1: O1-N2-C4-C5 40°; C5-C6-C7-C8 63°; C6-C7-C8-N9 -102°; N2 on C4 axial; C7 on C6 equatorial | 0.00
2: O1-N2-C4-C5 -140°; C5-C6-C7-C8 175°; C6-C7-C8-N9 106°; N2 on C4 axial; C7 on C6 equatorial | 0.31
3: O1-N2-C4-C5 20°; C5-C6-C7-C8 54°; C6-C7-C8-N9 79°; N2 on C4 equatorial; C7 on C6 axial | 4.72
4: O1-N2-C4-C5 -166°; C5-C6-C7-C8 175°; C6-C7-C8-N9 107°; N2 on C4 equatorial; C7 on C6 axial | 5.28
5: O1-N2-C4-C5 57°; C5-C6-C7-C8 56°; C6-C7-C8-N9 -99° | 5.36

## O=C(CF)Nc1cccc(Br)c1

1: O1-C2-C3-F4 -180°; O1-C2-N5-C6 0°; C2-N5-C6-C7 0° | 0.00
2: O1-C2-C3-F4 -180°; O1-C2-N5-C6 0°; C2-N5-C6-C7 180° | 0.08
3: O1-C2-C3-F4 0°; O1-C2-N5-C6 0°; C2-N5-C6-C7 0° | 5.70
4: O1-C2-C3-F4 0°; O1-C2-N5-C6 0°; C2-N5-C6-C7 -179° | 5.92

## CC(=O)C(=C=O)Cc1ccc(N)cc1

1: C1-C2-C4-C5 1°; C2-C4-C7-C8 -178°; C4-C7-C8-C9 86°; C10-C11-N12-H22 -157° | 0.00
2: C1-C2-C4-C5 3°; C2-C4-C7-C8 87°; C4-C7-C8-C9 -79°; C10-C11-N12-H22 -155° | 0.20
3: C1-C2-C4-C5 -2°; C2-C4-C7-C8 -85°; C4-C7-C8-C9 -96°; C10-C11-N12-H22 156° | 0.20
4: C1-C2-C4-C5 0°; C2-C4-C7-C8 -85°; C4-C7-C8-C9 84°; C10-C11-N12-H22 -27° | 0.22
5: C1-C2-C4-C5 -2°; C2-C4-C7-C8 127°; C4-C7-C8-C9 -73°; C10-C11-N12-H22 27° | 0.96

## CCc1n[nH]c(CCn2cc3c(n2)NC[C@H]2[C@@H](CC[C@H]2NO)C3)n1

1: C1-C2-C3-N4 112°; N5-C6-C7-C8 -98°; C6-C7-C8-N9 41°; C7-C8-N9-C10 -99°; C19-C20-N21-O22 42°; hydrogen bond O22-H···N4 2.03 Å | 0.00
2: C1-C2-C3-N4 -115°; N5-C6-C7-C8 -92°; C6-C7-C8-N9 43°; C7-C8-N9-C10 -102°; C19-C20-N21-O22 42°; hydrogen bond O22-H···N4 2.03 Å | 0.58
3: C1-C2-C3-N4 115°; N5-C6-C7-C8 25°; C6-C7-C8-N9 -75°; C7-C8-N9-C10 -87°; C19-C20-N21-O22 49°; hydrogen bond N5-H···N13 1.95 Å | 4.20
4: C1-C2-C3-N4 -119°; N5-C6-C7-C8 36°; C6-C7-C8-N9 -83°; C7-C8-N9-C10 -101°; C19-C20-N21-O22 -75°; hydrogen bond N5-H···N13 1.97 Å | 4.46
5: C1-C2-C3-N4 1°; N5-C6-C7-C8 -40°; C6-C7-C8-N9 85°; C7-C8-N9-C10 110°; C19-C20-N21-O22 -74°; hydrogen bond N5-H···N13 1.98 Å | 5.02

## CCc1n[nH]c(CCn2cc3c(n2)NC[C@H]2[C@@H](CC[C@@H]2NO)C3)n1

1: C1-C2-C3-N4 96°; N5-C6-C7-C8 -95°; C6-C7-C8-N9 45°; C7-C8-N9-C10 -94°; C19-C20-N21-O22 174° | 0.00
2: C1-C2-C3-N4 -117°; N5-C6-C7-C8 35°; C6-C7-C8-N9 -81°; C7-C8-N9-C10 -98°; C19-C20-N21-O22 -48°; hydrogen bond N5-H···N13 1.96 Å | 0.19
3: C1-C2-C3-N4 -115°; N5-C6-C7-C8 -79°; C6-C7-C8-N9 53°; C7-C8-N9-C10 -108°; C19-C20-N21-O22 177° | 1.16
4: C1-C2-C3-N4 -118°; N5-C6-C7-C8 32°; C6-C7-C8-N9 -80°; C7-C8-N9-C10 -95°; C19-C20-N21-O22 178°; hydrogen bond N5-H···N13 1.96 Å | 1.62
5: C1-C2-C3-N4 176°; N5-C6-C7-C8 77°; C6-C7-C8-N9 -55°; C7-C8-N9-C10 116°; C19-C20-N21-O22 176° | 2.63